## Bond dissociation enthalpies, calculated (gas phase, 298.15 K, machine-learned potential, ±2 kJ/mol)

### FC(F)(F)CC=CCBr

{"bond": "C-F", "radicals_formed": "[F] + F[C](F)CC=CCBr", "bond_dissociation_enthalpy_kj_per_mol": 535}
{"bond": "C-H", "radicals_formed": "FC(F)(F)C[C]=CCBr + [H]", "bond_dissociation_enthalpy_kj_per_mol": 463}
{"bond": "C-H", "radicals_formed": "FC(F)(F)CC=[C]CBr + [H]", "bond_dissociation_enthalpy_kj_per_mol": 452}
{"bond": "C-C", "radicals_formed": "[CH2]C(F)(F)F + [CH]=CCBr", "bond_dissociation_enthalpy_kj_per_mol": 437}
{"bond": "C-C", "radicals_formed": "[CH]=CCC(F)(F)F + [CH2]Br", "bond_dissociation_enthalpy_kj_per_mol": 425}
{"bond": "C-H", "radicals_formed": "FC(F)(F)[CH]C=CCBr + [H]", "bond_dissociation_enthalpy_kj_per_mol": 366}
{"bond": "C-H", "radicals_formed": "FC(F)(F)CC=C[CH]Br + [H]", "bond_dissociation_enthalpy_kj_per_mol": 359}
{"bond": "C-C", "radicals_formed": "F[C](F)F + [CH2]C=CCBr", "bond_dissociation_enthalpy_kj_per_mol": 356}
{"bond": "C-Br", "radicals_formed": "[CH2]C=CCC(F)(F)F + [Br]", "bond_dissociation_enthalpy_kj_per_mol": 235}

### NCc1ccc2ccc(F)nc2c1

{"bond": "C-F", "radicals_formed": "NCc1ccc2cc[c]nc2c1 + [F]", "bond_dissociation_enthalpy_kj_per_mol": 527}
{"bond": "C-H", "radicals_formed": "NCc1[c]c2nc(F)ccc2cc1 + [H]", "bond_dissociation_enthalpy_kj_per_mol": 482}
{"bond": "C-H", "radicals_formed": "NCc1ccc2c[c]c(F)nc2c1 + [H]", "bond_dissociation_enthalpy_kj_per_mol": 481}
{"bond": "C-H", "radicals_formed": "NCc1[c]cc2ccc(F)nc2c1 + [H]", "bond_dissociation_enthalpy_kj_per_mol": 474}
{"bond": "C-H", "radicals_formed": "NCc1ccc2[c]cc(F)nc2c1 + [H]", "bond_dissociation_enthalpy_kj_per_mol": 474}
{"bond": "C-H", "radicals_formed": "NCc1c[c]c2ccc(F)nc2c1 + [H]", "bond_dissociation_enthalpy_kj_per_mol": 472}
{"bond": "N-H", "radicals_formed": "[NH]Cc1ccc2ccc(F)nc2c1 + [H]", "bond_dissociation_enthalpy_kj_per_mol": 420}
{"bond": "C-C", "radicals_formed": "[CH2]N + Fc1ccc2cc[c]cc2n1", "bond_dissociation_enthalpy_kj_per_mol": 402}
{"bond": "C-H", "radicals_formed": "N[CH]c1ccc2ccc(F)nc2c1 + [H]", "bond_dissociation_enthalpy_kj_per_mol": 327}
{"bond": "C-N", "radicals_formed": "[NH2] + [CH2]c1ccc2ccc(F)nc2c1", "bond_dissociation_enthalpy_kj_per_mol": 305}

### CCCC(=O)OCOC

{"bond": "C-H", "radicals_formed": "[CH2]CCC(=O)OCOC + [H]", "bond_dissociation_enthalpy_kj_per_mol": 426}
{"bond": "C-H", "radicals_formed": "C[CH]CC(=O)OCOC + [H]", "bond_dissociation_enthalpy_kj_per_mol": 418}
{"bond": "C-H", "radicals_formed": "[CH2]OCOC(=O)CCC + [H]", "bond_dissociation_enthalpy_kj_per_mol": 412}
{"bond": "C-H", "radicals_formed": "CCCC(=O)O[CH]OC + [H]", "bond_dissociation_enthalpy_kj_per_mol": 411}
{"bond": "C-O", "radicals_formed": "CCC[C]=O + COC[O]", "bond_dissociation_enthalpy_kj_per_mol": 405}
{"bond": "C-H", "radicals_formed": "CC[CH]C(=O)OCOC + [H]", "bond_dissociation_enthalpy_kj_per_mol": 394}
{"bond": "C-C", "radicals_formed": "[CH2]CC + COCO[C]=O", "bond_dissociation_enthalpy_kj_per_mol": 388}
{"bond": "C-C", "radicals_formed": "[CH3] + [CH2]CC(=O)OCOC", "bond_dissociation_enthalpy_kj_per_mol": 376}
{"bond": "C-O", "radicals_formed": "CCCC([O])=O + [CH2]OC", "bond_dissociation_enthalpy_kj_per_mol": 375}
{"bond": "C-O", "radicals_formed": "[CH2]OC(=O)CCC + C[O]", "bond_dissociation_enthalpy_kj_per_mol": 372}
{"bond": "C-C", "radicals_formed": "[CH2]C + [CH2]C(=O)OCOC", "bond_dissociation_enthalpy_kj_per_mol": 361}
{"bond": "C-O", "radicals_formed": "CCCC(=O)OC[O] + [CH3]", "bond_dissociation_enthalpy_kj_per_mol": 346}

### CC(C)(C)c1ccc(C#N)nc1

{"bond": "C-C", "radicals_formed": "CC(C)(C)c1cc[c]nc1 + [C]#N", "bond_dissociation_enthalpy_kj_per_mol": 531}
{"bond": "C-H", "radicals_formed": "CC(C)(C)c1c[c]c(C#N)nc1 + [H]", "bond_dissociation_enthalpy_kj_per_mol": 477}
{"bond": "C-H", "radicals_formed": "CC(C)(C)c1[c]cc(C#N)nc1 + [H]", "bond_dissociation_enthalpy_kj_per_mol": 467}
{"bond": "C-H", "radicals_formed": "CC(C)(C)c1[c]nc(C#N)cc1 + [H]", "bond_dissociation_enthalpy_kj_per_mol": 445}
{"bond": "C-H", "radicals_formed": "[CH2]C(C)(C)c1ccc(C#N)nc1 + [H]", "bond_dissociation_enthalpy_kj_per_mol": 428}
{"bond": "C-C", "radicals_formed": "C[C](C)C + N#Cc1cc[c]cn1", "bond_dissociation_enthalpy_kj_per_mol": 421}
{"bond": "C-C", "radicals_formed": "[CH3] + C[C](C)c1ccc(C#N)nc1", "bond_dissociation_enthalpy_kj_per_mol": 313}